Bond lengths and angles of N#C[C@@H]1CO[C@@H]2CC[C@H]3CC[C@@H](O)[C@@]3(Cl)[C@H]12 (calculated, isolated molecules, atoms numbered as in the SMILES, hydrogens last)

bond: length (Å)
- N1#C2: 1.157
- C2-C3: 1.458
- C3-C4: 1.552
- C4-O5: 1.417
- O5-C6: 1.421
- C6-C7: 1.512
- C7-C8: 1.521
- C8-C9: 1.519
- C9-C10: 1.538
- C10-C11: 1.542
- C11-C12: 1.531
- C12-O13: 1.405
- C12-C14: 1.544
- C14-Cl15: 1.801
- C14-C16: 1.539
- C16-C3: 1.548
- C16-C6: 1.537
- C14-C9: 1.535

angle: value (degrees)
- N1-C2-C3: 177.2
- C2-C3-C4: 112.5
- C2-C3-C16: 119.1
- C4-C3-C16: 103.8
- C3-C4-O5: 106.1
- C4-O5-C6: 108.0
- O5-C6-C7: 109.3
- O5-C6-C16: 104.4
- C7-C6-C16: 117.0
- C6-C7-C8: 112.3
- C7-C8-C9: 111.6
- C8-C9-C10: 116.4
- C8-C9-C14: 113.6
- C10-C9-C14: 103.5